Computed positions (Å), a relaxed molecule. Atoms in the order of the SMILES, hydrogens last

**C1CC1[C@H]1CC[C@H]([C@@H]2CO2)CC1**

atom,x (Å),y (Å),z (Å)
C1,-2.784,0.156,2.519
C2,-3.540,0.462,1.252
C3,-2.091,0.835,1.373
C4,-1.060,0.082,0.575
C5,-0.942,0.630,-0.845
C6,0.113,-0.114,-1.655
C7,1.471,-0.084,-0.958
C8,2.500,-0.834,-1.750
C9,3.898,-0.413,-1.782
O10,3.034,-0.165,-2.897
C11,1.356,-0.648,0.457
C12,0.302,0.100,1.266
H13,-2.528,-0.876,2.709
H14,-3.016,0.736,3.399
H15,-3.781,-0.368,0.603
H16,-4.280,1.247,1.280
H17,-1.879,1.890,1.504
H18,-1.389,-0.964,0.507
H19,-1.914,0.576,-1.340
H20,-0.675,1.691,-0.790
H21,0.205,0.310,-2.655
H22,-0.196,-1.159,-1.775
H23,1.806,0.957,-0.895
H24,2.285,-1.886,-1.924
H25,4.681,-1.138,-1.965
H26,4.188,0.471,-1.228
H27,1.079,-1.707,0.395
H28,2.326,-0.604,0.957
H29,0.617,1.141,1.393
H30,0.213,-0.328,2.266

Bonds of each atom but hydrogen, with their lengths:
C1: C2 1.507, C3 1.502, H13 1.080, H14 1.079
C2: C1 1.507, C3 1.501, H15 1.081, H16 1.079
C3: C1 1.502, C2 1.501, C4 1.506, H17 1.084
C4: C3 1.506, C5 1.527, C12 1.527, H18 1.099
C5: C4 1.527, C6 1.524, H19 1.092, H20 1.095
C6: C5 1.524, C7 1.527, H21 1.090, H22 1.096
C7: C6 1.527, C8 1.500, C11 1.528, H23 1.095
C8: C7 1.500, C9 1.460, O10 1.431, H24 1.088
C9: C8 1.460, O10 1.432, H25 1.083, H26 1.083
O10: C8 1.431, C9 1.432
C11: C7 1.528, C12 1.525, H27 1.096, H28 1.092
C12: C4 1.527, C11 1.525, H29 1.095, H30 1.091

C7 [C@H]: H23, C8, C11 anticlockwise seen from C6